## Conformers (computed, isolated molecules, atoms numbered as in the SMILES, hydrogens last, from a machine-learned potential, ±0.4 kJ/mol)

### CCO[C@](C)(c1cncnn1)C1CCCC1

conformer: shape | ΔE (kJ/mol)
1: C1-C2-O3-C4 168°; C2-O3-C4-C5 48°; O3-C4-C6-C7 -18°; O3-C4-C12-C13 -61° | 0.0
2: C1-C2-O3-C4 168°; C2-O3-C4-C5 53°; O3-C4-C6-C7 -38°; O3-C4-C12-C13 -67° | 3.3
3: C1-C2-O3-C4 -172°; C2-O3-C4-C5 -179°; O3-C4-C6-C7 47°; O3-C4-C12-C13 -167° | 7.2
4: C1-C2-O3-C4 -173°; C2-O3-C4-C5 -55°; O3-C4-C6-C7 -22°; O3-C4-C12-C13 53° | 7.4

### CCO[C@H](C)[C@H]1C[C@H](P(C)C)CC[C@@H]2C[C@H](OC)O[C@H]21

1: C1-C2-O3-C4 176°; C2-O3-C4-C5 -155°; O3-C4-C6-C7 58°; C7-C8-P9-C10 165°; C15-C16-O17-C18 179° | 0.0
2: C1-C2-O3-C4 176°; C2-O3-C4-C5 -158°; O3-C4-C6-C7 64°; C7-C8-P9-C10 69°; C15-C16-O17-C18 177° | 12.4
3: C1-C2-O3-C4 -180°; C2-O3-C4-C5 -82°; O3-C4-C6-C7 59°; C7-C8-P9-C10 165°; C15-C16-O17-C18 -70° | 13.0
4: C1-C2-O3-C4 -178°; C2-O3-C4-C5 -78°; O3-C4-C6-C7 45°; C7-C8-P9-C10 77°; C15-C16-O17-C18 178° | 13.6
5: C1-C2-O3-C4 -65°; C2-O3-C4-C5 -62°; O3-C4-C6-C7 -77°; C7-C8-P9-C10 165°; C15-C16-O17-C18 177° | 15.7

### CCO[C@H](C)[C@H]1C[C@@H](P(C)C)CC[C@@H]2C[C@@H](OC)O[C@@H]21

1: C1-C2-O3-C4 58°; C2-O3-C4-C5 -177°; O3-C4-C6-C7 55°; C7-C8-P9-C10 70°; C15-C16-O17-C18 178° | 0.0
2: C1-C2-O3-C4 -83°; C2-O3-C4-C5 -84°; O3-C4-C6-C7 -59°; C7-C8-P9-C10 -60°; C15-C16-O17-C18 -176° | 1.8
3: C1-C2-O3-C4 173°; C2-O3-C4-C5 56°; O3-C4-C6-C7 -164°; C7-C8-P9-C10 -172°; C15-C16-O17-C18 173° | 7.0
4: C1-C2-O3-C4 173°; C2-O3-C4-C5 -164°; O3-C4-C6-C7 56°; C7-C8-P9-C10 174°; C15-C16-O17-C18 -83° | 9.1
5: C1-C2-O3-C4 -173°; C2-O3-C4-C5 -72°; O3-C4-C6-C7 -61°; C7-C8-P9-C10 67°; C15-C16-O17-C18 68° | 12.5

### CCO[C@H](C)[C@@H]1C[C@H]1Cl

1: C1-C2-O3-C4 -174°; C2-O3-C4-C5 -77°; O3-C4-C6-C7 36° | 0.0
2: C1-C2-O3-C4 171°; C2-O3-C4-C5 -171°; O3-C4-C6-C7 -91° | 1.1
3: C1-C2-O3-C4 -171°; C2-O3-C4-C5 -70°; O3-C4-C6-C7 -80° | 3.7
4: C1-C2-O3-C4 -83°; C2-O3-C4-C5 -91°; O3-C4-C6-C7 34° | 4.1

### CCO[C@H](C)[C@@H]1C[C@@H]1Cl

1: C1-C2-O3-C4 171°; C2-O3-C4-C5 -170°; O3-C4-C6-C7 -91° | 0.0
2: C1-C2-O3-C4 -174°; C2-O3-C4-C5 -73°; O3-C4-C6-C7 -83° | 2.2
3: C1-C2-O3-C4 -83°; C2-O3-C4-C5 -88°; O3-C4-C6-C7 -84° | 6.2
4: C1-C2-O3-C4 178°; C2-O3-C4-C5 -91°; O3-C4-C6-C7 7° | 6.4
5: C1-C2-O3-C4 175°; C2-O3-C4-C5 61°; O3-C4-C6-C7 -72° | 8.5

### CCO[C@H](C)[C@H]1CCOc2[nH]cc(C)c21

1: C1-C2-O3-C4 -172°; C2-O3-C4-C5 -71°; O3-C4-C6-C7 58° | 0.0
2: C1-C2-O3-C4 171°; C2-O3-C4-C5 -166°; O3-C4-C6-C7 51° | 0.6
3: C1-C2-O3-C4 178°; C2-O3-C4-C5 -88°; O3-C4-C6-C7 -179° | 4.4
4: C1-C2-O3-C4 -83°; C2-O3-C4-C5 -86°; O3-C4-C6-C7 56° | 4.5